Conformers, computed (isolated molecules, atoms numbered as in the SMILES, hydrogens last, from a machine-learned potential, ±0.4 kJ/mol)

**C1C[C@H]2[C@H](CO1)C[C@H]1COCCO[C@H]12**

{"conformer": "1", "shape": "C14 on C3 equatorial; C7 on C4 equatorial", "delta_e_kj_per_mol": 0.00}
{"conformer": "2", "shape": "differs in other angles", "delta_e_kj_per_mol": 7.38}
{"conformer": "3", "shape": "C14 on C3 equatorial; C7 on C4 equatorial", "delta_e_kj_per_mol": 11.93}
{"conformer": "4", "shape": "differs in other angles", "delta_e_kj_per_mol": 18.70}
{"conformer": "5", "shape": "differs in other angles", "delta_e_kj_per_mol": 27.58}

**C1C[C@H]2[C@H](CO1)C[C@@H]1COCCO[C@@H]12**

{"conformer": "1", "shape": "C14 on C3 equatorial; C7 on C4 equatorial", "delta_e_kj_per_mol": 0.00}
{"conformer": "2", "shape": "C14 on C3 equatorial; C7 on C4 equatorial", "delta_e_kj_per_mol": 13.69}
{"conformer": "3", "shape": "C14 on C3 equatorial; C7 on C4 equatorial", "delta_e_kj_per_mol": 13.77}
{"conformer": "4", "shape": "differs in other angles", "delta_e_kj_per_mol": 23.16}
{"conformer": "5", "shape": "C14 on C3 equatorial; C7 on C4 equatorial", "delta_e_kj_per_mol": 23.94}

**C1C[C@H]2[C@@H](CO1)C[C@H]1COCCO[C@H]12**

{"conformer": "1", "shape": "C14 on C3 equatorial; C7 on C4 axial", "delta_e_kj_per_mol": 0.00}
{"conformer": "2", "shape": "differs in other angles", "delta_e_kj_per_mol": 12.42}
{"conformer": "3", "shape": "differs in other angles", "delta_e_kj_per_mol": 21.14}

**CC(=O)[C@]1(C=O)CCN[C@H](/C=C/[C@@]23CCNC[C@@]2(Br)OCC3)C1**

{"conformer": "1", "shape": "C1-C2-C4-C5 78°; C2-C4-C5-O6 -97°; N9-C10-C11-C12 126°; C11-C12-C13-C14 31°; C2 on C4 equatorial; C5 on C4 axial; C11 on C10 equatorial; C12 on C13 axial; C22 on C13 equatorial; Br19 on C18 axial; O20 on C18 equatorial", "delta_e_kj_per_mol": 0.00}
{"conformer": "2", "shape": "C1-C2-C4-C5 -78°; C2-C4-C5-O6 97°; N9-C10-C11-C12 -12°; C11-C12-C13-C14 -146°; C2 on C4 equatorial; C5 on C4 axial; C11 on C10 equatorial; C12 on C13 axial; C22 on C13 equatorial; Br19 on C18 axial; O20 on C18 equatorial", "delta_e_kj_per_mol": 3.00}
{"conformer": "3", "shape": "C1-C2-C4-C5 78°; C2-C4-C5-O6 -95°; N9-C10-C11-C12 -122°; C11-C12-C13-C14 -145°; C2 on C4 equatorial; C5 on C4 axial; C11 on C10 equatorial; C12 on C13 axial; C22 on C13 equatorial; Br19 on C18 axial; O20 on C18 equatorial", "delta_e_kj_per_mol": 8.05}
{"conformer": "4", "shape": "C1-C2-C4-C5 -67°; C2-C4-C5-O6 -101°; N9-C10-C11-C12 119°; C11-C12-C13-C14 25°; C2 on C4 equatorial; C5 on C4 axial; C11 on C10 equatorial; C12 on C13 axial; C22 on C13 equatorial; Br19 on C18 axial; O20 on C18 equatorial", "delta_e_kj_per_mol": 8.24}
{"conformer": "5", "shape": "C1-C2-C4-C5 156°; C2-C4-C5-O6 -112°; N9-C10-C11-C12 -11°; C11-C12-C13-C14 -145°; C2 on C4 equatorial; C5 on C4 axial; C11 on C10 equatorial; C12 on C13 axial; C22 on C13 equatorial; Br19 on C18 axial; O20 on C18 equatorial", "delta_e_kj_per_mol": 9.23}